## Conformers (computed, gas phase, atoms numbered as in the SMILES, hydrogens last, machine-learned potential, ±0.1 kcal/mol)

### NC/C=C\C=C\CO

conformer: shape | relative energy (kcal/mol)
1: H9-N1-C2-C3 -66°; N1-C2-C3-C4 125°; C3-C4-C5-C6 -180°; C5-C6-C7-O8 120°; C6-C7-O8-H19 -54° | 0.00
2: H9-N1-C2-C3 -62°; N1-C2-C3-C4 -113°; C3-C4-C5-C6 -179°; C5-C6-C7-O8 121°; C6-C7-O8-H19 -55° | 0.03
3: H9-N1-C2-C3 62°; N1-C2-C3-C4 114°; C3-C4-C5-C6 179°; C5-C6-C7-O8 -7°; C6-C7-O8-H19 -63° | 0.44
4: H9-N1-C2-C3 54°; N1-C2-C3-C4 -114°; C3-C4-C5-C6 -180°; C5-C6-C7-O8 -125°; C6-C7-O8-H19 -171° | 1.21
5: H9-N1-C2-C3 174°; N1-C2-C3-C4 122°; C3-C4-C5-C6 178°; C5-C6-C7-O8 -120°; C6-C7-O8-H19 54° | 1.30

### CC(=O)C/N=C/C=C/CC#N

1: C1-C2-C4-N5 -32°; C2-C4-N5-C6 -126°; N5-C6-C7-C8 180°; C7-C8-C9-C10 -1° | 0.00
2: C1-C2-C4-N5 32°; C2-C4-N5-C6 127°; N5-C6-C7-C8 -180°; C7-C8-C9-C10 -123° | 0.63
3: C1-C2-C4-N5 -28°; C2-C4-N5-C6 -128°; N5-C6-C7-C8 180°; C7-C8-C9-C10 -125° | 0.67

### CC(=O)C/N=C/C=C\CC#N

1: C1-C2-C4-N5 34°; C2-C4-N5-C6 126°; N5-C6-C7-C8 179°; C7-C8-C9-C10 125° | 0.00
2: C1-C2-C4-N5 31°; C2-C4-N5-C6 125°; N5-C6-C7-C8 -179°; C7-C8-C9-C10 -128° | 0.08

### C#Cc1[nH]c(/C=N/[C@@H]2CSc3ccc4cccnc4c32)nc1C#N

1: N4-C5-C6-N7 2°; C6-N7-C8-C9 -142° | 0.00
2: N4-C5-C6-N7 -1°; C6-N7-C8-C9 120° | 0.57
3: N4-C5-C6-N7 3°; C6-N7-C8-C9 -128° | 2.11
4: N4-C5-C6-N7 3°; C6-N7-C8-C9 -131° | 2.11

### O=C([C@@H]1Cc2ccccc2C[C@@H](C(F)F)C1)[C@@]1(B(O)O)CCCS1

1: O1-C2-C3-C4 62°; C11-C12-C13-F14 -50°; O1-C2-C17-B18 -122°; C2-C17-B18-O19 42°; C17-B18-O19-H38 177° | 0.00
2: O1-C2-C3-C4 52°; C11-C12-C13-F14 78°; O1-C2-C17-B18 17°; C2-C17-B18-O19 -16°; C17-B18-O19-H38 4°; hydrogen bond O19-H···O1 1.84 Å | 0.33
3: O1-C2-C3-C4 43°; C11-C12-C13-F14 -178°; O1-C2-C17-B18 10°; C2-C17-B18-O19 164°; C17-B18-O19-H38 178°; hydrogen bond O20-H···O1 1.83 Å | 1.21
4: O1-C2-C3-C4 111°; C11-C12-C13-F14 62°; O1-C2-C17-B18 -66°; C2-C17-B18-O19 -138°; C17-B18-O19-H38 4°; hydrogen bond O20-H···O1 2.05 Å | 1.42
5: O1-C2-C3-C4 72°; C11-C12-C13-F14 -172°; O1-C2-C17-B18 110°; C2-C17-B18-O19 43°; C17-B18-O19-H38 179° | 1.61

### O=C([C@@H]1Cc2ccccc2C[C@@H](C(F)F)C1)[C@]1(B(O)O)CCCS1

1: O1-C2-C3-C4 45°; C11-C12-C13-F14 -52°; O1-C2-C17-B18 19°; C2-C17-B18-O19 158°; C17-B18-O19-H38 -12°; hydrogen bond O20-H···O1 1.87 Å | 0.00
2: O1-C2-C3-C4 68°; C11-C12-C13-F14 -164°; O1-C2-C17-B18 112°; C2-C17-B18-O19 -150°; C17-B18-O19-H38 -176° | 3.34
3: O1-C2-C3-C4 38°; C11-C12-C13-F14 -63°; O1-C2-C17-B18 -86°; C2-C17-B18-O19 44°; C17-B18-O19-H38 2° | 3.58
4: O1-C2-C3-C4 56°; C11-C12-C13-F14 -60°; O1-C2-C17-B18 23°; C2-C17-B18-O19 61°; C17-B18-O19-H38 179° | 5.63
5: O1-C2-C3-C4 25°; C11-C12-C13-F14 180°; O1-C2-C17-B18 67°; C2-C17-B18-O19 43°; C17-B18-O19-H38 175° | 6.10